**Calculated bond lengths and angles (isolated molecules, atoms numbered as in the SMILES, hydrogens last)**

C=C[C@H](OC(=O)CC=O)C(=O)OC:

bond: length (Å)
- C1=C2: 1.330
- C2-C3: 1.494
- C3-O4: 1.430
- O4-C5: 1.344
- C5=O6: 1.204
- C5-C7: 1.503
- C7-C8: 1.510
- C8=O9: 1.205
- C3-C10: 1.525
- C10=O11: 1.201
- C10-O12: 1.332
- O12-C13: 1.434
- C1-H14: 1.082
- C1-H15: 1.080
- C2-H16: 1.083
- C3-H17: 1.088
- C7-H18: 1.094
- C7-H19: 1.086
- C8-H20: 1.100
- C13-H21: 1.086
- C13-H22: 1.086
- C13-H23: 1.083

angle: value (degrees)
- C1-C2-C3: 122.8
- C2-C3-O4: 107.2
- C2-C3-C10: 110.4
- O4-C3-C10: 109.0
- C3-O4-C5: 114.2
- O4-C5-O6: 123.6
- O4-C5-C7: 111.3
- O6-C5-C7: 125.1
- C5-C7-C8: 112.0
- C7-C8-O9: 122.6
- C3-C10-O11: 124.6
- C3-C10-O12: 110.1
- O11-C10-O12: 125.2
- C10-O12-C13: 114.4

O=Cn1nnnc1C(F)(F)Cl:

bond: length (Å)
- O1=C2: 1.190
- C2-N3: 1.424
- N3:N4: 1.358
- N4:N5: 1.276
- N5:N6: 1.371
- N6:C7: 1.302
- C7-C8: 1.504
- C8-F9: 1.328
- C8-F10: 1.336
- C8-Cl11: 1.759
- C7:N3: 1.357
- C2-H12: 1.093

angle: value (degrees)
- O1-C2-N3: 123.0
- C2-N3-N4: 118.4
- C2-N3-C7: 134.5
- N4-N3-C7: 107.1
- N3-N4-N5: 107.0
- N4-N5-N6: 111.1
- N5-N6-C7: 105.7
- N6-C7-C8: 124.3
- N6-C7-N3: 109.1
- C8-C7-N3: 126.6
- C7-C8-F9: 109.0
- C7-C8-F10: 110.1
- C7-C8-Cl11: 111.0
- F9-C8-F10: 108.0